Tautomers (calculated, isolated molecules, 298.15 K, from a machine-learned potential, ±0.016 eV):

tautomer A: tautomer B, ΔH (A to B) (eV), ΔG (A to B) (eV)
C#CCCC(=O)CO: C#CCCC(O)=CO, 0.379, 0.423
C#CCCC(=O)CO: C#CCCC(O)C=O, 0.146, 0.174
C#CCCC(=O)CO: C#CCC=C(O)CO, 0.527, 0.545
C#CCCC(=O)Cl: C#CCC=C(O)Cl, 0.856, 0.850
C#CCCC(=O)c1ccccc1: C#CCC=C(O)c1ccccc1, 0.498, 0.516